# Geometry, calculated (gas phase, Å, at the energy minimum)

17
C8H7FO
O 1.1703 -0.7692 2.3618
H -0.3980 -2.8084 0.6522
C 0.6333 -2.5125 0.8443
C 0.2329 1.3140 0.7784
H 0.6594 1.5324 1.7465
F -1.2421 2.9658 -2.0584
H -0.2078 3.3658 0.2646
C -0.3747 -0.3244 -0.8813
C -0.2437 2.3291 -0.0347
H 1.0517 -3.1341 1.6287
C -0.7800 1.9889 -1.2665
H -1.2830 0.4687 -2.6786
H 1.1958 -2.6577 -0.0779
C 0.6993 -1.0717 1.2838
C -0.8568 0.6820 -1.7100
H -0.4290 -1.3493 -1.2179
C 0.1724 -0.0193 0.3650

Structure: CC(=O)c1ccc(F)cc1

24
C9H11N3O
C 0.8594 0.2998 -0.4277
C -0.4664 -1.0414 -1.7181
H -0.6784 -0.6959 3.3658
H 2.0133 0.5977 -2.7888
N -3.3807 -2.8618 -0.8440
C 2.2895 2.0432 -1.5753
H -2.6520 -1.6013 1.5090
H 3.0910 2.7536 -1.3801
H -1.7474 0.6578 2.9568
H 1.3758 2.6154 -1.7728
N -1.8653 -0.9949 1.6591
H 2.9626 0.5281 -0.2317
C 0.0623 0.0949 0.6898
H -2.4165 -0.8274 3.6390
O 2.6752 1.2977 -2.7079
H 2.0192 1.7945 0.5488
H -0.6695 -1.4807 -2.6862
N 0.6028 -0.2571 -1.6271
C -1.6595 -0.4296 2.9710
C -2.4437 -2.1792 -0.8080
C -1.3148 -1.3222 -0.6557
H 0.3174 0.5817 1.6191
C -1.0586 -0.7416 0.6075
C 2.0841 1.1686 -0.3425

Structure: CNc1cc(CCO)ncc1C#N